Calculated isomers (isolated molecules, 298.15 K):

C9H11ClN2O2S (±3 kJ/mol):

isomer,enthalpy above the lowest of these (kJ/mol)
CS/C(Cl)=C/COc1ccncc1NO,176
C=Cc1c(S(N)(=O)=O)ccc(Cl)c1NC,0

C10H16N4O (±1 kJ/mol):

isomer,enthalpy above the lowest of these (kJ/mol)
Nc1nc(/N=C\[C@H]2CCCNCC2)co1,17
Nc1nc(/N=C/[C@H]2CCCNCC2)co1,0

C4H7N3O (±1.5 kJ/mol):

isomer,enthalpy above the lowest of these (kJ/mol)
CNc1cc(N)on1,34
NCc1cc(N)on1,29
CC(=O)NCC=[N+]=[N-],25
Cc1nn[nH]c1CO,0

C5H9BO4 (±0.8 kJ/mol):

isomer,enthalpy above the lowest of these (kJ/mol)
O=C(/C=C/B(O)O)CCO,11
O=C(/C=C\B(O)O)CCO,0

C13H16O (±1 kJ/mol):

isomer,enthalpy above the lowest of these (kJ/mol)
C=C(/C=C\CCO)Cc1ccccc1,15
C=C(/C=C/CCO)Cc1ccccc1,0

C18H31NOS (±1.3 kJ/mol):

isomer,enthalpy above the lowest of these (kJ/mol)
O=C(N[C@H]1CS[C@@H]2CCCCCC[C@@H]2C1)C1CCCCC1,25
O=C(N[C@H]1CS[C@H]2CCCCCC[C@H]2C1)C1CCCCC1,16
O=C(N[C@H]1CS[C@H]2CCCCCC[C@@H]2C1)C1CCCCC1,3
O=C(N[C@H]1CS[C@@H]2CCCCCC[C@H]2C1)C1CCCCC1,0

C6H10N4O5S2 (±1.1 kJ/mol):

isomer,enthalpy above the lowest of these (kJ/mol)
CS(=O)(=O)[C@H]1OC[C@](O)([C@@H](O)n2cnnn2)S1,5
CS(=O)(=O)[C@H]1OC[C@@](O)([C@H](O)n2cnnn2)S1,4
CS(=O)(=O)[C@H]1OC[C@](O)([C@H](O)n2cnnn2)S1,0
CS(=O)(=O)[C@H]1OC[C@@](O)([C@@H](O)n2cnnn2)S1,0

C3H5NO2 (±1.2 kJ/mol):

isomer	enthalpy above the lowest of these (kJ/mol)
nitrocyclopropane, O=[N+]([O-])C1CC1	281
OC1=NOCC1	115
O=C(O)[C@H]1CN1	0